# Heats of reaction, calculated (gas phase, 298.15 K, ±0.9 kcal/mol)

reaction	reaction enthalpy (kcal/mol)	Gibbs energy of reaction (kcal/mol)	log10 K
SCOc1cccc(Cc2ccccc2)c1 + ClCl -> SCOc1cccc(Cc2ccccc2Cl)c1 + Cl	-29.8	-28.9	21.2